# Isomers, calculated (gas phase, 298.15 K)

## C8H14N2O2 (±2 kJ/mol)

isomer: enthalpy above the lowest of these (kJ/mol)
- CC(=O)CC[C@@](O)(C#N)N(C)C: 223.2
- C=CCCNC(=O)[C@@H](N)C(C)=O: 169.1
- NC(=O)[C@@H]1CCCC[C@H]1C(N)=O: 0.0

## C5H7NO3 (±1.7 kJ/mol)

- COCC(=O)/N=C/C=O: 180.0
- C=NC(=O)CC(=O)OC: 69.3
- N#CCC(=O)OCCO: 53.7
- O=CCNC(=O)CC=O: 46.1
- CC(=O)/N=C/OC(C)=O: 15.0
- C=NC(=O)CCC(=O)O: 11.0
- C=COC(=O)CC(N)=O: 3.6
- CC(=O)/N=C/CC(=O)O: 0.0

## C20H28OS (±1.3 kJ/mol)

- c1ccc(O[C@@H]2CC[C@@H]3CCCC[C@@H]3S[C@@H]3CCC[C@H]23)cc1: 26.7
- c1ccc(O[C@@H]2CC[C@@H]3CCCC[C@@H]3S[C@H]3CCC[C@H]32)cc1: 24.5
- c1ccc(O[C@@H]2CC[C@H]3CCCC[C@@H]3S[C@@H]3CCC[C@H]23)cc1: 19.4
- c1ccc(O[C@@H]2CC[C@@H]3CCCC[C@@H]3S[C@@H]3CCC[C@@H]23)cc1: 0.0

## C6H11F (±0.7 kJ/mol)

- CC(C)/C=C\CF: 7.7
- CC(C)/C=C/CF: 0.0

## C15H26N2O2 (±1.2 kJ/mol)

- CN[C@@H]1C[C@@H]2CC[C@H]2[C@@H]1C(=O)O[C@H]1CCCCCN1: 97.8
- CN[C@@H]1C[C@H]2CC[C@@H]2[C@@H]1C(=O)O[C@H]1CCCCCN1: 92.3
- CN[C@@H]1C[C@H]2CC[C@@H]2[C@H]1C(=O)O[C@@H]1CCCCCN1: 77.7
- CN[C@@H]1C[C@@H]2CC[C@@H]2[C@@H]1C(=O)O[C@H]1CCCCCN1: 0.0

## C11H24N4S (±1.1 kJ/mol)

- CS[C@@H]1NCN(C(C)(C)C)[C@H]2CCN[C@@]21N: 18.7
- CS[C@@H]1NCN(C(C)(C)C)[C@@H]2CCN[C@]12N: 10.2
- CS[C@@H]1NCN(C(C)(C)C)[C@@H]2CCN[C@@]12N: 4.5
- CS[C@@H]1NCN(C(C)(C)C)[C@H]2CCN[C@]21N: 0.0

## C9H6ClF3O2 (±3 kJ/mol)

- FC(F)(F)O[C@@H]1O[C@H]1c1ccc(Cl)cc1: 134.6
- CC(=O)Oc1cc(Cl)cc(C(F)(F)F)c1: 4.5
- O=C(OCC(F)(F)F)c1cccc(Cl)c1: 0.0

## C8H14O2S (±0.9 kJ/mol)

- C=C[C@@H](CCO)S/C=C/CO: 0.8
- C=C[C@@H](CCO)S/C=C\CO: 0.0